Bond strengths, computed (isolated molecules, 298.15 K, ±0.02 eV)

CN=C(Cc1ccc(N)cc1)OC

| bond | radicals formed | bond dissociation enthalpy (eV) |
| --- | --- | --- |
| C-N | methyl radical, [CH3] + COC(=[N])Cc1ccc(N)cc1 | 3.411 |
| C-C | CN=[C]OC + [CH2]c1ccc(N)cc1 | 3.480 |
| C-C | [CH2]C(=NC)OC + Nc1cc[c]cc1 | 4.183 |
| C-N | CN=C(Cc1cc[c]cc1)OC + amino radical, [NH2] | 4.514 |
| C-O | CN=[C]Cc1ccc(N)cc1 + methoxy radical, C[O] | 4.156 |
| C-O | CN=C([O])Cc1ccc(N)cc1 + methyl radical, [CH3] | 3.108 |
| C-H | [CH2]N=C(Cc1ccc(N)cc1)OC + hydrogen atom, [H] | 3.876 |
| C-H | CN=C([CH]c1ccc(N)cc1)OC + hydrogen atom, [H] | 3.611 |
| C-H | CN=C(Cc1[c]cc(N)cc1)OC + hydrogen atom, [H] | 4.880 |
| C-H | CN=C(Cc1c[c]c(N)cc1)OC + hydrogen atom, [H] | 4.902 |
| N-H | CN=C(Cc1ccc([NH])cc1)OC + hydrogen atom, [H] | 3.915 |
| C-H | [CH2]OC(Cc1ccc(N)cc1)=NC + hydrogen atom, [H] | 4.282 |

COC1CCCC1O

| bond | radicals formed | bond dissociation enthalpy (eV) |
| --- | --- | --- |
| C-O | methyl radical, [CH3] + [O]C1CCCC1O | 3.577 |
| C-O | methoxy radical, C[O] + OC1[CH]CCC1 | 3.709 |
| C-O | COC1[CH]CCC1 + hydroxyl radical, [OH] | 4.128 |
| C-H | [CH2]OC1CCCC1O + hydrogen atom, [H] | 4.167 |
| C-H | CO[C]1CCCC1O + hydrogen atom, [H] | 4.108 |
| C-H | COC1[CH]CCC1O + hydrogen atom, [H] | 4.235 |
| C-H | COC1C[CH]CC1O + hydrogen atom, [H] | 4.192 |
| C-H | COC1CC[CH]C1O + hydrogen atom, [H] | 4.235 |
| C-H | COC1CCC[C]1O + hydrogen atom, [H] | 4.070 |
| O-H | COC1CCCC1[O] + hydrogen atom, [H] | 4.521 |

CN(C)C(CCO)CCBr

| bond | radicals formed | bond dissociation enthalpy (eV) |
| --- | --- | --- |
| C-N | methyl radical, [CH3] + C[N]C(CCO)CCBr | 3.383 |
| C-N | C[N]C + OCC[CH]CCBr | 3.472 |
| C-C | CN(C)[CH]CCBr + [CH2]CO | 3.575 |
| C-C | [CH2]C(CCBr)N(C)C + [CH2]O | 3.838 |
| C-O | [CH2]CC(CCBr)N(C)C + hydroxyl radical, [OH] | 4.157 |
| C-C | CN(C)[CH]CCO + [CH2]CBr | 3.427 |
| C-C | [CH2]C(CCO)N(C)C + [CH2]Br | 3.887 |
| C-Br | [CH2]CC(CCO)N(C)C + bromine atom, [Br] | 3.073 |
| C-H | [CH2]N(C)C(CCO)CCBr + hydrogen atom, [H] | 4.069 |
| C-H | CN(C)[C](CCO)CCBr + hydrogen atom, [H] | 4.023 |
| C-H | CN(C)C([CH]CO)CCBr + hydrogen atom, [H] | 4.330 |
| C-H | CN(C)C(C[CH]O)CCBr + hydrogen atom, [H] | 4.034 |
| O-H | CN(C)C(CC[O])CCBr + hydrogen atom, [H] | 4.664 |
| C-H | CN(C)C([CH]CBr)CCO + hydrogen atom, [H] | 4.163 |
| C-H | CN(C)C(C[CH]Br)CCO + hydrogen atom, [H] | 4.237 |